Computed bond dissociation enthalpy by substituent (gas phase, 298.15 K, from a machine-learned potential, ±0.02 eV)

{"substituent": "nitro", "molecule": "CC(C)C[N+](=O)[O-]", "product": "C[C](C)C[N+](=O)[O-] + [H]", "bond_dissociation_enthalpy_ev": 4.179}
{"substituent": "ethyl", "molecule": "CCCC(C)C", "product": "CCC[C](C)C + [H]", "bond_dissociation_enthalpy_ev": 4.193}
{"substituent": "methyl", "molecule": "CCC(C)C", "product": "CC[C](C)C + [H]", "bond_dissociation_enthalpy_ev": 4.202}
{"substituent": "phenyl", "molecule": "CC(C)Cc1ccccc1", "product": "C[C](C)Cc1ccccc1 + [H]", "bond_dissociation_enthalpy_ev": 4.202}
{"substituent": "carboxy", "molecule": "CC(C)CC(=O)O", "product": "C[C](C)CC(=O)O + [H]", "bond_dissociation_enthalpy_ev": 4.209}
{"substituent": "methoxycarbonyl", "molecule": "COC(=O)CC(C)C", "product": "COC(=O)C[C](C)C + [H]", "bond_dissociation_enthalpy_ev": 4.210}
{"substituent": "carbamoyl", "molecule": "CC(C)CC(N)=O", "product": "C[C](C)CC(N)=O + [H]", "bond_dissociation_enthalpy_ev": 4.213}
{"substituent": "cyano", "molecule": "CC(C)CC#N", "product": "C[C](C)CC#N + [H]", "bond_dissociation_enthalpy_ev": 4.249}

{"substituent": "dimethylamino", "molecule": "CN(C)c1cc(-c2ccccc2)on1", "product": "CN(C)c1[c]c(-c2ccccc2)on1 + [H]", "bond_dissociation_enthalpy_ev": 5.200}
{"substituent": "aminomethyl", "molecule": "NCc1cc(-c2ccccc2)on1", "product": "NCc1[c]c(-c2ccccc2)on1 + [H]", "bond_dissociation_enthalpy_ev": 5.242}
{"substituent": "H", "molecule": "c1ccc(-c2ccno2)cc1", "product": "[c]1cnoc1-c1ccccc1 + [H]", "bond_dissociation_enthalpy_ev": 5.250}
{"substituent": "methylthio", "molecule": "CSc1cc(-c2ccccc2)on1", "product": "CSc1[c]c(-c2ccccc2)on1 + [H]", "bond_dissociation_enthalpy_ev": 5.261}
{"substituent": "mercapto", "molecule": "Sc1cc(-c2ccccc2)on1", "product": "Sc1[c]c(-c2ccccc2)on1 + [H]", "bond_dissociation_enthalpy_ev": 5.266}
{"substituent": "ethynyl", "molecule": "C#Cc1cc(-c2ccccc2)on1", "product": "C#Cc1[c]c(-c2ccccc2)on1 + [H]", "bond_dissociation_enthalpy_ev": 5.281}
{"substituent": "trifluoromethyl", "molecule": "FC(F)(F)c1cc(-c2ccccc2)on1", "product": "FC(F)(F)c1[c]c(-c2ccccc2)on1 + [H]", "bond_dissociation_enthalpy_ev": 5.291}
{"substituent": "nitro", "molecule": "O=[N+]([O-])c1cc(-c2ccccc2)on1", "product": "O=[N+]([O-])c1[c]c(-c2ccccc2)on1 + [H]", "bond_dissociation_enthalpy_ev": 5.349}

{"substituent": "vinyl", "molecule": "C=CCOCOCc1ccco1", "product": "[CH2]C=C + [O]COCc1ccco1", "bond_dissociation_enthalpy_ev": 3.034}
{"substituent": "carboxy", "molecule": "O=C(O)COCOCc1ccco1", "product": "[CH2]C(=O)O + [O]COCc1ccco1", "bond_dissociation_enthalpy_ev": 3.426}
{"substituent": "H", "molecule": "COCOCc1ccco1", "product": "[CH3] + [O]COCc1ccco1", "bond_dissociation_enthalpy_ev": 3.602}
{"substituent": "methyl", "molecule": "CCOCOCc1ccco1", "product": "[CH2]C + [O]COCc1ccco1", "bond_dissociation_enthalpy_ev": 3.668}
{"substituent": "2-oxopropyl", "molecule": "CC(=O)CCOCOCc1ccco1", "product": "[CH2]CC(C)=O + [O]COCc1ccco1", "bond_dissociation_enthalpy_ev": 3.696}
{"substituent": "allyl", "molecule": "C=CCCOCOCc1ccco1", "product": "[CH2]CC=C + [O]COCc1ccco1", "bond_dissociation_enthalpy_ev": 3.703}